**Isomers of C11H18N6O6S, calculated (gas phase, 298.15 K, ±0.3 kcal/mol)**

| isomer | ΔH relative to the lowest isomer listed (kcal/mol) |
| --- | --- |
| O=[N+]([O-])c1nn[nH]c1O[C@@H](O)S(=O)(=O)[C@]12CCCCN[C@H]1NCC2 | 2.8 |
| O=[N+]([O-])c1nn[nH]c1O[C@@H](O)S(=O)(=O)[C@@]12CCCCN[C@@H]1NCC2 | 0.0 |
| O=[N+]([O-])c1nn[nH]c1O[C@@H](O)S(=O)(=O)[C@@]12CCCCN[C@H]1NCC2 | 4.6 |
| O=[N+]([O-])c1nn[nH]c1O[C@@H](O)S(=O)(=O)[C@]12CCCCN[C@@H]1NCC2 | 4.5 |